## Electron affinities of radicals, computed (isolated molecules, 298.15 K, ±2 kJ/mol)

{"radical": "C1=C[N]C=CC1", "anion": "C1=C[N-]C=CC1", "electron_affinity_kj_per_mol": 116.1}
{"radical": "C1=CC(C2CCC2)C=C[N]1", "anion": "C1=CC(C2CCC2)C=C[N-]1", "electron_affinity_kj_per_mol": 138.8}
{"radical": "C=C(C)C1C=C[N]C=C1", "anion": "C=C(C)C1C=C[N-]C=C1", "electron_affinity_kj_per_mol": 148.8}
{"radical": "C1=CC(Cc2ccccc2)C=C[N]1", "anion": "C1=CC(Cc2ccccc2)C=C[N-]1", "electron_affinity_kj_per_mol": 149.7}
{"radical": "C1=CC(c2ccccc2)C=C[N]1", "anion": "C1=CC(c2ccccc2)C=C[N-]1", "electron_affinity_kj_per_mol": 154.8}
{"radical": "C1=CC(c2ccco2)C=C[N]1", "anion": "C1=CC(c2ccco2)C=C[N-]1", "electron_affinity_kj_per_mol": 155.3}
{"radical": "C1=CC(C2CO2)C=C[N]1", "anion": "C1=CC(C2CO2)C=C[N-]1", "electron_affinity_kj_per_mol": 156.7}